# Acidities, calculated (isolated molecules, 298.15 K, ±2 kJ/mol)

## C#Cc1cscc1C#N

ion formed: atom | deprotonation enthalpy (kJ/mol)
[C-]#Cc1cscc1C#N: C | 1521

## C#Cc1cscc1CC

[C-]#Cc1cscc1CC: C | 1546

## C#Cc1cscc1CO

[C-]#Cc1cscc1CO: C | 1514
C#Cc1cscc1C[O-]: O | 1538

## C#Cc1cscc1F

[C-]#Cc1cscc1F: C | 1541

## C#Cc1cscc1O

C#Cc1cscc1[O-]: O | 1449
[C-]#Cc1cscc1O: C | 1509

## C#Cc1cscc1OC

[C-]#Cc1cscc1OC: C | 1548

## C#Cc1cscc1SC

[C-]#Cc1cscc1SC: C | 1534

## C=Cc1cscc1CN

C=Cc1cscc1C[NH-]: N | 1620

## C=Cc1cscc1CO

C=Cc1cscc1C[O-]: O | 1535